Enthalpies of homolysis (computed, gas phase, 298.15 K, some bonds left out, from a machine-learned potential, ±0.03 eV):

C#Cc1cnc(C#Cc2ccc(F)cc2S(C)(=O)=O)c(F)n1

{"bond": "C-C", "radicals_formed": "[C]#Cc1ncc(C#C)nc1F + CS(=O)(=O)c1[c]ccc(F)c1", "enthalpy_of_homolysis_ev": 6.198}
{"bond": "C-C", "radicals_formed": "[C]#C + CS(=O)(=O)c1cc(F)ccc1C#Cc1nc[c]nc1F", "enthalpy_of_homolysis_ev": 5.849}
{"bond": "C-C", "radicals_formed": "C#Cc1cn[c]c(F)n1 + [C]#Cc1ccc(F)cc1S(C)(=O)=O", "enthalpy_of_homolysis_ev": 5.811}
{"bond": "C-F", "radicals_formed": "C#Cc1cnc(C#Cc2cc[c]cc2S(C)(=O)=O)c(F)n1 + fluorine atom ([F])", "enthalpy_of_homolysis_ev": 5.467}
{"bond": "C-F", "radicals_formed": "C#Cc1cnc(C#Cc2ccc(F)cc2S(C)(=O)=O)[c]n1 + fluorine atom ([F])", "enthalpy_of_homolysis_ev": 5.404}
{"bond": "C-H", "radicals_formed": "C#Cc1cnc(C#Cc2ccc(F)[c]c2S(C)(=O)=O)c(F)n1 + hydrogen atom ([H])", "enthalpy_of_homolysis_ev": 5.107}
{"bond": "C-H", "radicals_formed": "C#Cc1cnc(C#Cc2c[c]c(F)cc2S(C)(=O)=O)c(F)n1 + hydrogen atom ([H])", "enthalpy_of_homolysis_ev": 5.021}
{"bond": "C-H", "radicals_formed": "C#Cc1cnc(C#Cc2[c]cc(F)cc2S(C)(=O)=O)c(F)n1 + hydrogen atom ([H])", "enthalpy_of_homolysis_ev": 4.972}
{"bond": "C-H", "radicals_formed": "C#Cc1[c]nc(C#Cc2ccc(F)cc2S(C)(=O)=O)c(F)n1 + hydrogen atom ([H])", "enthalpy_of_homolysis_ev": 4.771}
{"bond": "C-H", "radicals_formed": "C#Cc1cnc(C#Cc2ccc(F)cc2S([CH2])(=O)=O)c(F)n1 + hydrogen atom ([H])", "enthalpy_of_homolysis_ev": 4.515}
{"bond": "C-S", "radicals_formed": "C#Cc1cnc(C#Cc2[c]cc(F)cc2)c(F)n1 + C[S](=O)=O", "enthalpy_of_homolysis_ev": 3.550}
{"bond": "C-S", "radicals_formed": "C#Cc1cnc(C#Cc2ccc(F)cc2[S](=O)=O)c(F)n1 + methyl radical ([CH3])", "enthalpy_of_homolysis_ev": 3.201}

CC(=O)OC1CC([N+](=O)[O-])CCC1=O

{"bond": "C-H", "radicals_formed": "CC(=O)OC1[CH]C([N+](=O)[O-])CCC1=O + hydrogen atom ([H])", "enthalpy_of_homolysis_ev": 4.313}
{"bond": "C-H", "radicals_formed": "[CH2]C(=O)OC1CC([N+](=O)[O-])CCC1=O + hydrogen atom ([H])", "enthalpy_of_homolysis_ev": 4.300}
{"bond": "C-H", "radicals_formed": "CC(=O)OC1CC([N+](=O)[O-])[CH]CC1=O + hydrogen atom ([H])", "enthalpy_of_homolysis_ev": 4.299}
{"bond": "C-O", "radicals_formed": "acetyl radical (C[C]=O) + [O]C1CC([N+](=O)[O-])CCC1=O", "enthalpy_of_homolysis_ev": 4.293}
{"bond": "C-C", "radicals_formed": "methyl radical ([CH3]) + O=[C]OC1CC([N+](=O)[O-])CCC1=O", "enthalpy_of_homolysis_ev": 4.162}
{"bond": "C-H", "radicals_formed": "CC(=O)OC1C[C]([N+](=O)[O-])CCC1=O + hydrogen atom ([H])", "enthalpy_of_homolysis_ev": 4.128}
{"bond": "C-H", "radicals_formed": "CC(=O)OC1CC([N+](=O)[O-])C[CH]C1=O + hydrogen atom ([H])", "enthalpy_of_homolysis_ev": 4.059}
{"bond": "C-H", "radicals_formed": "CC(=O)O[C]1CC([N+](=O)[O-])CCC1=O + hydrogen atom ([H])", "enthalpy_of_homolysis_ev": 3.883}
{"bond": "C-O", "radicals_formed": "CC([O])=O + O=C1[CH]CC([N+](=O)[O-])CC1", "enthalpy_of_homolysis_ev": 3.477}
{"bond": "C-N", "radicals_formed": "CC(=O)OC1C[CH]CCC1=O + O=[N+][O-]", "enthalpy_of_homolysis_ev": 2.619}

CC#Cc1ccnc(C)n1

{"bond": "C-C", "radicals_formed": "[C]#CC + Cc1n[c]ccn1", "enthalpy_of_homolysis_ev": 5.735}
{"bond": "C-C", "radicals_formed": "methyl radical ([CH3]) + [C]#Cc1ccnc(C)n1", "enthalpy_of_homolysis_ev": 5.517}
{"bond": "C-H", "radicals_formed": "CC#Cc1[c]cnc(C)n1 + hydrogen atom ([H])", "enthalpy_of_homolysis_ev": 4.991}
{"bond": "C-H", "radicals_formed": "CC#Cc1c[c]nc(C)n1 + hydrogen atom ([H])", "enthalpy_of_homolysis_ev": 4.612}
{"bond": "C-C", "radicals_formed": "CC#Cc1ccn[c]n1 + methyl radical ([CH3])", "enthalpy_of_homolysis_ev": 4.445}
{"bond": "C-H", "radicals_formed": "[CH2]c1nccc(C#CC)n1 + hydrogen atom ([H])", "enthalpy_of_homolysis_ev": 4.014}
{"bond": "C-H", "radicals_formed": "[CH2]C#Cc1ccnc(C)n1 + hydrogen atom ([H])", "enthalpy_of_homolysis_ev": 3.871}